**Computed proton affinities (gas phase, 298.15 K, machine-learned potential, ±2 kJ/mol)**

CN(CCCl)C(=O)CCO

ion formed: atom, proton affinity (kJ/mol)
- CN(CCCl)C(=[OH+])CCO: O, 931

CN(CCF)C(=O)CC1CC1

- CN(CCF)C(=[OH+])CC1CC1: O, 935

CN(CCN)C(=O)CC(C)(C)C

- CN(CC[NH3+])C(=O)CC(C)(C)C: N, 984
- CN(CCN)C(=[OH+])CC(C)(C)C: O, 984